Enthalpies of homolysis, calculated (gas phase, 298.15 K, ±0.02 eV)

COC1CCN(CO)CC1:

{"bond": "C-N", "radicals_formed": "COC1CC[N]CC1 + [CH2]O", "enthalpy_of_homolysis_ev": 3.570}
{"bond": "C-O", "radicals_formed": "[CH3] (methyl radical) + [O]C1CCN(CO)CC1", "enthalpy_of_homolysis_ev": 3.629}
{"bond": "C-O", "radicals_formed": "C[O] (methoxy radical) + OCN1CC[CH]CC1", "enthalpy_of_homolysis_ev": 3.754}
{"bond": "C-O", "radicals_formed": "[CH2]N1CCC(OC)CC1 + [OH] (hydroxyl radical)", "enthalpy_of_homolysis_ev": 3.918}
{"bond": "C-H", "radicals_formed": "COC1C[CH]N(CO)CC1 + [H] (hydrogen atom)", "enthalpy_of_homolysis_ev": 3.996}
{"bond": "C-H", "radicals_formed": "COC1CCN([CH]O)CC1 + [H] (hydrogen atom)", "enthalpy_of_homolysis_ev": 4.111}
{"bond": "C-H", "radicals_formed": "CO[C]1CCN(CO)CC1 + [H] (hydrogen atom)", "enthalpy_of_homolysis_ev": 4.125}
{"bond": "C-H", "radicals_formed": "[CH2]OC1CCN(CO)CC1 + [H] (hydrogen atom)", "enthalpy_of_homolysis_ev": 4.135}
{"bond": "C-H", "radicals_formed": "COC1[CH]CN(CO)CC1 + [H] (hydrogen atom)", "enthalpy_of_homolysis_ev": 4.376}
{"bond": "O-H", "radicals_formed": "COC1CCN(C[O])CC1 + [H] (hydrogen atom)", "enthalpy_of_homolysis_ev": 4.545}

COC1CCN(Cc2ccccc2)CC1:

{"bond": "C-N", "radicals_formed": "COC1CC[N]CC1 + [CH2]c1ccccc1 (benzyl radical)", "enthalpy_of_homolysis_ev": 3.024}
{"bond": "C-O", "radicals_formed": "[CH3] (methyl radical) + [O]C1CCN(Cc2ccccc2)CC1", "enthalpy_of_homolysis_ev": 3.628}
{"bond": "C-H", "radicals_formed": "COC1CCN([CH]c2ccccc2)CC1 + [H] (hydrogen atom)", "enthalpy_of_homolysis_ev": 3.663}
{"bond": "C-O", "radicals_formed": "C[O] (methoxy radical) + [CH]1CCN(Cc2ccccc2)CC1", "enthalpy_of_homolysis_ev": 3.759}
{"bond": "C-H", "radicals_formed": "COC1C[CH]N(Cc2ccccc2)CC1 + [H] (hydrogen atom)", "enthalpy_of_homolysis_ev": 4.000}
{"bond": "C-H", "radicals_formed": "CO[C]1CCN(Cc2ccccc2)CC1 + [H] (hydrogen atom)", "enthalpy_of_homolysis_ev": 4.127}
{"bond": "C-H", "radicals_formed": "[CH2]OC1CCN(Cc2ccccc2)CC1 + [H] (hydrogen atom)", "enthalpy_of_homolysis_ev": 4.133}
{"bond": "C-C", "radicals_formed": "[CH2]N1CCC(OC)CC1 + [c]1ccccc1 (phenyl radical)", "enthalpy_of_homolysis_ev": 4.139}
{"bond": "C-H", "radicals_formed": "COC1[CH]CN(Cc2ccccc2)CC1 + [H] (hydrogen atom)", "enthalpy_of_homolysis_ev": 4.392}
{"bond": "C-H", "radicals_formed": "COC1CCN(Cc2c[c]ccc2)CC1 + [H] (hydrogen atom)", "enthalpy_of_homolysis_ev": 4.876}
{"bond": "C-H", "radicals_formed": "COC1CCN(Cc2[c]cccc2)CC1 + [H] (hydrogen atom)", "enthalpy_of_homolysis_ev": 4.882}
{"bond": "C-H", "radicals_formed": "COC1CCN(Cc2cc[c]cc2)CC1 + [H] (hydrogen atom)", "enthalpy_of_homolysis_ev": 4.890}

COC1CCN(F)CC1:

{"bond": "F-N", "radicals_formed": "COC1CC[N]CC1 + [F] (fluorine atom)", "enthalpy_of_homolysis_ev": 3.119}
{"bond": "C-O", "radicals_formed": "[CH3] (methyl radical) + [O]C1CCN(F)CC1", "enthalpy_of_homolysis_ev": 3.644}
{"bond": "C-O", "radicals_formed": "C[O] (methoxy radical) + FN1CC[CH]CC1", "enthalpy_of_homolysis_ev": 3.741}
{"bond": "C-H", "radicals_formed": "CO[C]1CCN(F)CC1 + [H] (hydrogen atom)", "enthalpy_of_homolysis_ev": 4.125}
{"bond": "C-H", "radicals_formed": "[CH2]OC1CCN(F)CC1 + [H] (hydrogen atom)", "enthalpy_of_homolysis_ev": 4.139}
{"bond": "C-H", "radicals_formed": "COC1C[CH]N(F)CC1 + [H] (hydrogen atom)", "enthalpy_of_homolysis_ev": 4.171}
{"bond": "C-H", "radicals_formed": "COC1[CH]CN(F)CC1 + [H] (hydrogen atom)", "enthalpy_of_homolysis_ev": 4.368}

COC1CCN(O)CC1:

{"bond": "N-O", "radicals_formed": "COC1CC[N]CC1 + [OH] (hydroxyl radical)", "enthalpy_of_homolysis_ev": 2.743}
{"bond": "O-H", "radicals_formed": "COC1CCN([O])CC1 + [H] (hydrogen atom)", "enthalpy_of_homolysis_ev": 3.236}
{"bond": "C-O", "radicals_formed": "[CH3] (methyl radical) + [O]C1CCN(O)CC1", "enthalpy_of_homolysis_ev": 3.636}
{"bond": "C-O", "radicals_formed": "C[O] (methoxy radical) + ON1CC[CH]CC1", "enthalpy_of_homolysis_ev": 3.752}
{"bond": "C-H", "radicals_formed": "COC1C[CH]N(O)CC1 + [H] (hydrogen atom)", "enthalpy_of_homolysis_ev": 4.120}
{"bond": "C-H", "radicals_formed": "CO[C]1CCN(O)CC1 + [H] (hydrogen atom)", "enthalpy_of_homolysis_ev": 4.129}
{"bond": "C-H", "radicals_formed": "[CH2]OC1CCN(O)CC1 + [H] (hydrogen atom)", "enthalpy_of_homolysis_ev": 4.135}
{"bond": "C-H", "radicals_formed": "COC1[CH]CN(O)CC1 + [H] (hydrogen atom)", "enthalpy_of_homolysis_ev": 4.368}

COC1CCN(OC(C)=O)CC1:

{"bond": "N-O", "radicals_formed": "COC1CC[N]CC1 + CC([O])=O", "enthalpy_of_homolysis_ev": 2.389}
{"bond": "C-O", "radicals_formed": "COC1CCN([O])CC1 + C[C]=O (acetyl radical)", "enthalpy_of_homolysis_ev": 2.883}
{"bond": "C-O", "radicals_formed": "[CH3] (methyl radical) + CC(=O)ON1CCC([O])CC1", "enthalpy_of_homolysis_ev": 3.648}
{"bond": "C-O", "radicals_formed": "C[O] (methoxy radical) + CC(=O)ON1CC[CH]CC1", "enthalpy_of_homolysis_ev": 3.762}
{"bond": "C-C", "radicals_formed": "COC1CCN(O[C]=O)CC1 + [CH3] (methyl radical)", "enthalpy_of_homolysis_ev": 3.971}
{"bond": "C-H", "radicals_formed": "CO[C]1CCN(OC(C)=O)CC1 + [H] (hydrogen atom)", "enthalpy_of_homolysis_ev": 4.143}
{"bond": "C-H", "radicals_formed": "COC1C[CH]N(OC(C)=O)CC1 + [H] (hydrogen atom)", "enthalpy_of_homolysis_ev": 4.144}
{"bond": "C-H", "radicals_formed": "[CH2]OC1CCN(OC(C)=O)CC1 + [H] (hydrogen atom)", "enthalpy_of_homolysis_ev": 4.147}
{"bond": "C-H", "radicals_formed": "[CH2]C(=O)ON1CCC(OC)CC1 + [H] (hydrogen atom)", "enthalpy_of_homolysis_ev": 4.281}
{"bond": "C-H", "radicals_formed": "COC1[CH]CN(OC(C)=O)CC1 + [H] (hydrogen atom)", "enthalpy_of_homolysis_ev": 4.399}

COC1CCNCC1:

{"bond": "C-O", "radicals_formed": "[CH3] (methyl radical) + [O]C1CCNCC1", "enthalpy_of_homolysis_ev": 3.606}
{"bond": "C-O", "radicals_formed": "C[O] (methoxy radical) + [CH]1CCNCC1", "enthalpy_of_homolysis_ev": 3.735}
{"bond": "C-H", "radicals_formed": "COC1C[CH]NCC1 + [H] (hydrogen atom)", "enthalpy_of_homolysis_ev": 3.968}
{"bond": "C-H", "radicals_formed": "CO[C]1CCNCC1 + [H] (hydrogen atom)", "enthalpy_of_homolysis_ev": 4.104}
{"bond": "N-H", "radicals_formed": "COC1CC[N]CC1 + [H] (hydrogen atom)", "enthalpy_of_homolysis_ev": 4.108}
{"bond": "C-H", "radicals_formed": "[CH2]OC1CCNCC1 + [H] (hydrogen atom)", "enthalpy_of_homolysis_ev": 4.126}
{"bond": "C-H", "radicals_formed": "COC1[CH]CNCC1 + [H] (hydrogen atom)", "enthalpy_of_homolysis_ev": 4.360}

CON1CCC(Br)CC1:

{"bond": "C-O", "radicals_formed": "[CH3] (methyl radical) + [O]N1CCC(Br)CC1", "enthalpy_of_homolysis_ev": 2.351}
{"bond": "N-O", "radicals_formed": "C[O] (methoxy radical) + BrC1CC[N]CC1", "enthalpy_of_homolysis_ev": 2.417}
{"bond": "C-Br", "radicals_formed": "CON1CC[CH]CC1 + [Br] (bromine atom)", "enthalpy_of_homolysis_ev": 3.114}
{"bond": "C-H", "radicals_formed": "CON1[CH]CC(Br)CC1 + [H] (hydrogen atom)", "enthalpy_of_homolysis_ev": 4.121}
{"bond": "C-H", "radicals_formed": "[CH2]ON1CCC(Br)CC1 + [H] (hydrogen atom)", "enthalpy_of_homolysis_ev": 4.194}
{"bond": "C-H", "radicals_formed": "CON1C[CH]C(Br)CC1 + [H] (hydrogen atom)", "enthalpy_of_homolysis_ev": 4.227}
{"bond": "C-H", "radicals_formed": "CON1CC[C](Br)CC1 + [H] (hydrogen atom)", "enthalpy_of_homolysis_ev": 4.239}

CON1CCC(C#N)CC1:

{"bond": "C-O", "radicals_formed": "[CH3] (methyl radical) + N#CC1CCN([O])CC1", "enthalpy_of_homolysis_ev": 2.391}
{"bond": "N-O", "radicals_formed": "C[O] (methoxy radical) + N#CC1CC[N]CC1", "enthalpy_of_homolysis_ev": 2.425}
{"bond": "C-H", "radicals_formed": "CON1CC[C](C#N)CC1 + [H] (hydrogen atom)", "enthalpy_of_homolysis_ev": 3.945}
{"bond": "C-H", "radicals_formed": "CON1[CH]CC(C#N)CC1 + [H] (hydrogen atom)", "enthalpy_of_homolysis_ev": 4.122}
{"bond": "C-H", "radicals_formed": "[CH2]ON1CCC(C#N)CC1 + [H] (hydrogen atom)", "enthalpy_of_homolysis_ev": 4.200}
{"bond": "C-H", "radicals_formed": "CON1C[CH]C(C#N)CC1 + [H] (hydrogen atom)", "enthalpy_of_homolysis_ev": 4.406}
{"bond": "C-C", "radicals_formed": "CON1CC[CH]CC1 + [C]#N", "enthalpy_of_homolysis_ev": 5.208}